**Vibrations (computed, isolated molecules, harmonic)**

CC(=O)[C@@H]1CN[C@@]2(CSc3cc(NN)ccn3)[C@@H]1N[C@@H]1CNC[C@@H]12, C16H24N6OS:

Vibrational wavenumbers, cm⁻¹: 14, 19, 36, 45, 56, 76, 90, 99, 107, 127, 138, 160, 177, 184, 199, 231, 255, 266, 280, 308, 314, 370, 381, 401, 412, 446, 446, 469, 482, 530, 538, 549, 593, 608, 619, 642, 648, 657, 730, 736, 741, 744, 770, 785, 827, 835, 846, 848, 857, 878, 886, 892, 922, 928, 936, 952, 972, 975, 987, 993, 1001, 1012, 1030, 1038, 1061, 1081, 1087, 1096, 1107, 1120, 1126, 1142, 1144, 1159, 1161, 1186, 1203, 1220, 1228, 1245, 1252, 1261, 1269, 1276, 1277, 1286, 1296, 1302, 1308, 1323, 1338, 1348, 1361, 1363, 1378, 1383, 1396, 1399, 1403, 1441, 1442, 1459, 1470, 1488, 1500, 1509, 1515, 1522, 1528, 1531, 1616, 1641, 1694, 1772, 2952, 2967, 3035, 3042, 3056, 3061, 3083, 3092, 3098, 3106, 3109, 3111, 3116, 3121, 3161, 3171, 3173, 3242, 3484, 3489, 3517, 3536, 3565, 3596
Zero-point energy: 255.4 kcal/mol
Entropy at 298.15 K (vibrations below 60 cm^-1 counted as 60): 656.7 J/(mol K)
Rotational constants (GHz): 0.405, 0.123, 0.101

CC(=O)[C@@H]1CN[C@@]2(CSc3cc(NN)ccn3)[C@H]3CNC[C@H]3N[C@@H]12, C16H24N6OS:

Vibrational wavenumbers, cm⁻¹: 14, 25, 38, 52, 55, 80, 106, 120, 125, 131, 141, 159, 168, 172, 233, 247, 267, 281, 284, 311, 330, 341, 369, 391, 430, 444, 449, 457, 480, 511, 524, 548, 577, 591, 607, 617, 637, 638, 647, 678, 727, 740, 752, 774, 800, 819, 831, 848, 859, 882, 893, 895, 905, 949, 964, 980, 980, 982, 988, 998, 1012, 1021, 1033, 1039, 1066, 1077, 1099, 1104, 1125, 1129, 1140, 1140, 1146, 1167, 1187, 1187, 1198, 1202, 1212, 1237, 1251, 1261, 1270, 1284, 1289, 1290, 1294, 1309, 1316, 1329, 1344, 1350, 1364, 1366, 1382, 1388, 1410, 1417, 1418, 1432, 1436, 1466, 1477, 1483, 1491, 1494, 1516, 1523, 1529, 1530, 1610, 1646, 1697, 1765, 2968, 3009, 3022, 3034, 3044, 3048, 3061, 3066, 3078, 3083, 3097, 3104, 3106, 3113, 3160, 3177, 3198, 3203, 3459, 3517, 3536, 3563, 3563, 3628
Zero-point energy: 255.4 kcal/mol
Entropy at 298.15 K (vibrations below 60 cm^-1 counted as 60): 651.7 J/(mol K)
Rotational constants (GHz): 0.415, 0.123, 0.108

CNc1ccccc1C(=O)Nc1ccnnc1[N+](=O)[O-], C12H11N5O3:

Vibrational wavenumbers, cm⁻¹: 19, 34, 49, 61, 90, 98, 121, 130, 179, 205, 224, 253, 267, 282, 317, 362, 397, 405, 417, 440, 521, 534, 545, 556, 578, 589, 620, 682, 696, 715, 720, 728, 760, 796, 798, 814, 852, 858, 879, 898, 914, 961, 995, 1004, 1068, 1073, 1083, 1109, 1135, 1154, 1158, 1159, 1189, 1206, 1210, 1254, 1294, 1319, 1359, 1364, 1371, 1385, 1449, 1466, 1473, 1499, 1502, 1529, 1536, 1570, 1583, 1615, 1629, 1642, 1656, 1718, 3014, 3071, 3145, 3181, 3189, 3204, 3216, 3221, 3269, 3579, 3594
Zero-point energy: 145.5 kcal/mol
Entropy at 298.15 K (vibrations below 60 cm^-1 counted as 60): 556.4 J/(mol K)
Rotational constants (GHz): 0.665, 0.194, 0.156

C=C(C)CC(=O)/C=C(/O)[SiH3], C7H12O2Si:

Vibrational wavenumbers, cm⁻¹: 20, 48, 63, 114, 143, 181, 196, 309, 332, 361, 372, 405, 423, 468, 495, 584, 613, 632, 688, 702, 718, 775, 843, 866, 893, 920, 936, 964, 998, 1012, 1029, 1041, 1070, 1133, 1204, 1232, 1288, 1319, 1335, 1420, 1424, 1451, 1471, 1490, 1499, 1588, 1695, 1711, 2086, 2270, 2289, 3032, 3051, 3092, 3112, 3133, 3144, 3204, 3234, 3757
Zero-point energy: 108.5 kcal/mol
Entropy at 298.15 K (vibrations below 60 cm^-1 counted as 60): 449.2 J/(mol K)
Rotational constants (GHz): 2.039, 0.634, 0.554

C=C(C)CC(=O)/C=C(\O)[SiH3], C7H12O2Si:

Vibrational wavenumbers, cm⁻¹: 21, 54, 62, 102, 136, 145, 180, 187, 287, 358, 367, 383, 414, 454, 505, 584, 657, 689, 717, 731, 816, 848, 863, 913, 917, 919, 934, 954, 961, 964, 999, 1043, 1070, 1150, 1155, 1247, 1295, 1324, 1390, 1420, 1431, 1451, 1469, 1490, 1499, 1622, 1672, 1707, 2267, 2276, 2278, 3031, 3049, 3091, 3110, 3132, 3143, 3212, 3232, 3277
Zero-point energy: 108.2 kcal/mol
Entropy at 298.15 K (vibrations below 60 cm^-1 counted as 60): 458.0 J/(mol K)
Rotational constants (GHz): 1.820, 0.589, 0.501